## Geometry and vibrations (computed, isolated molecules, Å, at the energy minimum)

### O=S(=O)(c1cncc2ccccc12)C1CCCCCC1, C16H19NO2S

Harmonic vibrations (cm^-1): 28, 38, 51, 75, 125, 149, 171, 180, 207, 218, 250, 268, 291, 293, 315, 323, 364, 409, 429, 444, 464, 487, 508, 519, 549, 555, 577, 618, 647, 682, 717, 764, 770, 793, 808, 828, 851, 856, 869, 871, 885, 938, 972, 982, 983, 994, 999, 1006, 1013, 1037, 1043, 1044, 1094, 1116, 1136, 1144, 1158, 1171, 1183, 1189, 1230, 1236, 1246, 1255, 1258, 1276, 1289, 1318, 1325, 1347, 1355, 1359, 1370, 1386, 1394, 1400, 1403, 1405, 1407, 1413, 1444, 1481, 1488, 1492, 1495, 1497, 1510, 1512, 1536, 1612, 1617, 1667, 3013, 3018, 3023, 3036, 3039, 3045, 3054, 3066, 3070, 3076, 3087, 3088, 3093, 3150, 3182, 3192, 3208, 3210, 3222
Zero-point energy: 204.9 kcal/mol
Entropy at 298.15 K (vibrations below 60 cm^-1 counted as 60): 547.6 J/(mol K)
Rotational constants (GHz): 0.591, 0.203, 0.199

39
C16H19NO2S
H 0.6791 -1.7544 2.9046
C 1.6481 -1.2524 2.8894
C -1.8824 0.5025 -0.1914
C -2.7584 -0.5293 -0.4199
H -1.3418 4.0707 -4.0940
H 3.3015 -3.4350 0.7203
C 2.7357 -2.1834 2.3585
H 0.2561 -1.0480 -0.9360
C -1.6917 1.5139 -1.1775
C -3.3079 0.2423 -2.4867
H 2.5548 0.3712 1.8163
C -2.4322 1.3525 -2.3738
H 1.6086 -3.5532 1.1484
H -3.8804 0.1245 -3.4007
C -2.2983 2.2872 -3.4259
H -2.8741 2.1430 -4.3304
N -3.4859 -0.6669 -1.5596
C -0.8383 2.6389 -1.0544
H 0.9818 0.8730 0.2067
H 1.1796 0.8582 2.7672
C 1.5504 0.0649 2.1169
O -0.9680 1.8085 1.8749
H -2.8983 -1.2877 0.3368
H 3.6664 -1.6133 2.2742
H 0.0141 -1.9775 0.5268
H 2.0666 -2.4590 -1.0487
H -0.3090 2.8101 -0.1296
S -0.9927 0.4764 1.3376
H -0.0730 4.3850 -1.9896
H 2.9228 -2.9685 3.0938
C -1.4507 3.3552 -3.2918
H 1.8818 -1.0118 3.9274
C 0.6800 0.0430 0.8503
C -0.7239 3.5285 -2.0945
O -1.5274 -0.5945 2.1306
C 2.0645 -1.8933 -0.1160
C 2.4327 -2.8453 1.0197
H 2.8297 -1.1189 -0.2270
C 0.6803 -1.2571 0.0469

### O=S(=O)(c1cncc2snnc12)[C@H]1N[C@H]2CN[C@H]2[C@@H](/C=N/O)O1, C11H12N6O4S2

Harmonic vibrations (cm^-1): 18, 31, 33, 58, 84, 95, 112, 132, 159, 179, 195, 200, 219, 240, 262, 284, 291, 309, 326, 343, 386, 401, 426, 467, 480, 500, 514, 517, 551, 575, 599, 609, 622, 630, 644, 717, 753, 775, 788, 805, 820, 870, 879, 919, 922, 929, 942, 959, 971, 980, 991, 1004, 1032, 1046, 1078, 1112, 1140, 1145, 1158, 1168, 1180, 1200, 1204, 1232, 1238, 1256, 1264, 1284, 1305, 1308, 1309, 1323, 1352, 1356, 1363, 1374, 1385, 1389, 1396, 1434, 1453, 1455, 1512, 1530, 1579, 1610, 1703, 3016, 3029, 3036, 3059, 3099, 3108, 3148, 3186, 3214, 3504, 3537, 3840
Zero-point energy: 158.9 kcal/mol
Entropy at 298.15 K (vibrations below 60 cm^-1 counted as 60): 603.9 J/(mol K)
Rotational constants (GHz): 0.307, 0.191, 0.146

35
C11H12N6O4S2
C 0.9240 3.0686 -2.3697
O -1.5606 1.8608 2.6442
N 1.4984 1.7042 -2.4662
S -2.4788 -3.5368 2.0530
H 1.5127 3.7769 -1.7878
O 0.2071 0.1035 -0.1280
C -0.3042 2.4613 -1.6812
N 0.5491 -2.2605 -2.4301
N 0.8005 -2.0977 3.9053
H -0.0245 -3.9743 3.9803
C -0.0075 -0.1408 -1.5206
C -1.1821 -2.6454 2.7080
H -0.3579 0.9861 -3.3079
H 2.0438 -0.9741 -1.8023
H 1.4969 -0.1526 3.6974
C 0.9839 -1.1742 -1.9294
H 0.6650 3.5079 -3.3350
H 1.9768 1.4969 -3.3326
N -3.0451 -2.1872 1.1788
C -1.2756 -1.3443 2.2104
S -0.3711 1.2903 2.0992
H 0.8242 2.5924 0.0250
N -2.3380 -1.1433 1.3541
O 1.6067 -3.0983 -2.7914
C 0.7148 -0.8403 3.4103
C -0.1217 -2.9784 3.5694
H -1.2854 2.8424 -1.9520
C -0.5649 1.2014 0.3006
H 1.1537 -3.8722 -3.1335
H -1.0194 -0.5369 -1.6601
O 0.9135 1.8593 2.3751
N -0.1487 2.4537 -0.2286
C -0.2986 -0.4106 2.5816
C 0.1411 1.1317 -2.3446
H -1.6278 1.0303 0.1084

### O=S(=O)(c1cncc2snnc12)[C@H]1N[C@H]2CN[C@H]2[C@@H](/C=N\O)O1, C11H12N6O4S2

Harmonic vibrations (cm^-1): 20, 32, 35, 53, 85, 105, 110, 125, 150, 177, 194, 198, 214, 240, 246, 279, 288, 319, 367, 386, 399, 420, 425, 474, 502, 514, 516, 525, 550, 580, 603, 622, 629, 642, 698, 731, 758, 775, 788, 800, 820, 868, 876, 886, 920, 920, 928, 937, 942, 980, 986, 1002, 1027, 1042, 1081, 1111, 1115, 1145, 1158, 1169, 1174, 1200, 1203, 1231, 1238, 1258, 1283, 1291, 1308, 1308, 1315, 1323, 1348, 1356, 1358, 1374, 1382, 1386, 1392, 1403, 1434, 1453, 1511, 1529, 1579, 1609, 1717, 3012, 3036, 3049, 3058, 3097, 3108, 3187, 3205, 3214, 3502, 3538, 3843
Zero-point energy: 159.1 kcal/mol
Entropy at 298.15 K (vibrations below 60 cm^-1 counted as 60): 601.7 J/(mol K)
Rotational constants (GHz): 0.331, 0.185, 0.144

35
C11H12N6O4S2
N 0.2831 1.8255 2.7388
H -0.0643 -4.0743 0.1815
C -0.0239 2.1435 1.3292
C -0.5099 -2.4212 -1.0850
N 2.9981 2.0874 0.2781
H 0.1163 3.1971 1.0767
O 0.1672 -0.0472 0.2511
H -1.3335 3.1207 3.3841
C 2.1327 1.1819 0.5091
H -1.5121 -0.1483 2.1868
N -1.8517 0.4203 1.4175
C -1.1322 2.0866 3.0975
H -2.2572 2.4673 1.1746
S -1.7443 -1.7766 0.0077
N 1.0283 -4.2093 -1.5791
H 0.4781 1.7510 -0.7118
H 0.9637 2.4320 3.1762
C 0.7312 -2.4438 -3.1468
C -1.5107 1.8252 1.6346
O -2.9975 -1.7909 -0.6752
S 0.9174 -1.4618 -4.5277
N -0.1968 -0.3145 -3.9367
H -1.5520 1.4094 3.8407
C 0.1364 -3.5954 -0.7659
C 0.6605 1.2925 0.2672
H 3.1377 3.8064 -0.4279
O -1.5801 -2.4433 1.2640
C 1.3190 -3.6547 -2.7398
N -0.6838 -0.6258 -2.8025
C -1.2414 -0.0498 0.2229
H 2.0365 -4.1683 -3.3655
O 2.3847 3.2408 -0.2438
H -1.6163 0.4960 -0.6475
H 2.5149 0.2620 0.9291
C -0.1980 -1.8202 -2.3121

### O=S(=O)(c1cnccn1)c1ccccc1/C=N/O, C11H9N3O3S

Harmonic vibrations (cm^-1): 19, 30, 46, 90, 127, 131, 150, 179, 222, 232, 280, 306, 310, 327, 378, 403, 424, 437, 448, 484, 523, 537, 584, 607, 629, 642, 732, 747, 767, 777, 792, 872, 881, 905, 965, 974, 993, 1002, 1003, 1016, 1033, 1058, 1062, 1083, 1140, 1164, 1182, 1185, 1197, 1214, 1234, 1296, 1308, 1314, 1323, 1382, 1424, 1445, 1474, 1490, 1514, 1575, 1606, 1610, 1640, 1669, 3185, 3192, 3201, 3207, 3209, 3218, 3218, 3222, 3838
Zero-point energy: 121.6 kcal/mol
Entropy at 298.15 K (vibrations below 60 cm^-1 counted as 60): 520.2 J/(mol K)
Rotational constants (GHz): 0.500, 0.339, 0.266

27
C11H9N3O3S
O 1.0240 0.3393 -2.4189
H 1.3696 2.1998 2.3893
C -2.9642 -0.2526 -0.9448
N 0.1524 3.1557 0.5429
H 2.4501 0.4315 3.7226
C 1.0980 0.9933 0.6516
H -4.5595 -1.6953 -1.0931
C -1.4231 -2.3349 -1.5896
H -0.7744 -3.1588 -1.8471
C 1.5242 1.2185 1.9668
H 2.8171 -1.8194 2.7390
S 0.8423 -0.7610 -1.5248
C 1.9258 -1.2943 0.8656
H 2.0809 -2.2609 0.4105
N -1.6594 -0.0170 -1.0413
H -0.6106 4.8253 0.2575
C 1.3166 -0.2877 0.1146
C 2.1311 0.2212 2.7118
C 2.3370 -1.0414 2.1640
O 1.4339 -2.0341 -1.8102
N -2.7356 -2.5661 -1.4963
C 0.4497 2.0858 -0.0904
O -0.4510 4.0732 -0.3170
C -3.4952 -1.5212 -1.1746
H 0.2280 1.9831 -1.1431
H -3.5984 0.5819 -0.6797
C -0.9092 -1.0639 -1.3653